# Binding of pairs of molecules (calculated, isolated molecules, best geometry found, against the relaxed molecules far apart, ±0.1 kcal/mol)

pair: energy gained on contact (kcal/mol) | closest contact
C#C[C@@H](O)C=C with methylamine (CN): 9.5 | H···N 1.86 Å